# Isomers of C15H24FN5O3, calculated (gas phase, 298.15 K, from a machine-learned potential, ±1.4 kJ/mol)

isomer: enthalpy above the lowest of these (kJ/mol)
- NCO/N=C/[C@H]1N[C@H](C#C[C@]2(NCF)C[C@@H]2O)[C@H]2NCC[C@@H]2CO1: 0
- NCO/N=C/[C@H]1N[C@@H](C#C[C@@]2(NCF)C[C@H]2O)[C@H]2NCC[C@H]2CO1: 5
- NCO/N=C/[C@H]1N[C@H](C#C[C@]2(NCF)C[C@@H]2O)[C@@H]2NCC[C@H]2CO1: 8
- NCO/N=C/[C@H]1N[C@@H](C#C[C@@]2(NCF)C[C@@H]2O)[C@@H]2NCC[C@H]2CO1: 18